**Computed reaction thermochemistry (isolated molecules, 298.15 K, ±3 kJ/mol)**

reaction	type	ΔH (kJ/mol)	ΔG (kJ/mol)
[SiH3]c1cc(S)on1 + chlorine, ClCl = [SiH3]c1noc(S)c1Cl + hydrogen chloride, Cl	chlorination of the aromatic ring	-109.8	-104.7
[SiH3]c1cc(S)on1 + nitric acid, O[N+](=O)[O-] = O=[N+]([O-])c1c([SiH3])noc1S + water, O	nitration of the aromatic ring with nitric acid	-123.6	-109.5
O=Cc1cc(Br)cc(C(=O)O)n1 + nitric acid, O[N+](=O)[O-] = O=Cc1cc(Br)c([N+](=O)[O-])c(C(=O)O)n1 + water, O	nitration of the aromatic ring with nitric acid	-66.6	-60.2
O=Cc1cc(Br)cc(C(=O)O)n1 + methanol, CO = COC(=O)c1cc(Br)cc(C=O)n1 + water, O	esterification with methanol	-13.6	-9.2
O=Cc1cc(Br)cc(C(=O)O)n1 + hydrogen peroxide, OO = O=C(O)c1cc(Br)cc(C(=O)O)n1 + water, O	oxidation of the C(=O)-H group with hydrogen peroxide	-358.0	-351.8